**Reaction thermochemistry, calculated (gas phase, 298.15 K, ±2 to 4 kJ/mol)**

reaction: type; heat of reaction (kJ/mol); ΔG (kJ/mol); log10 K
NC(CCCO)C1CCC1 + methane (C) ⇌ 1-butanol (CCCCO) + aminomethylcyclobutane (NCC1CCC1): exchange of groups with methane; 30.3; 13.8; -2.4
NC(CCCO)C1CCC1 + hydrogen ([H][H]) ⇌ CCCCC(N)CCCO: opening of the four-membered ring with hydrogen; -143.0; -113.6; 19.9
NC(CCCO)C1CCC1 + chlorine (ClCl) ⇌ NC(CCCO)C1CCC1Cl + hydrogen chloride (Cl): chlorination of a saturated carbon; -138.3; -135.5; 23.7
NC(CCCO)C1CCC1 + methane (C) ⇌ methylcyclobutane (CC1CCC1) + NCCCCO: exchange of groups with methane; 17.3; 6.4; -1.1
NC(CCCO)C1CCC1 ⇌ NC(CCC=O)C1CCC1 + hydrogen ([H][H]): loss of hydrogen from the alcohol; 66.7; 25.7; -4.5
NC(CCCO)C1CCC1 + chlorine (ClCl) ⇌ NC(CCCO)C1CC(Cl)C1 + hydrogen chloride (Cl): chlorination of a saturated carbon; -131.1; -129.1; 22.6
NC(CCCO)C1CCC1 ⇌ C=CCC(N)C1CCC1 + water (O): loss of water; 37.5; -13.5; 2.4
NC(CCCO)C1CCC1 + hydrogen ([H][H]) ⇌ CCC(C)C(N)CCCO: opening of the four-membered ring with hydrogen; -141.9; -112.6; 19.7
NC(CCF)C(F)(F)F + chlorine (ClCl) ⇌ NC(C(Cl)CF)C(F)(F)F + hydrogen chloride (Cl): chlorination of a saturated carbon; -111.1; -105.9; 18.6
NC(CCF)C(F)(F)F + chlorine (ClCl) ⇌ NC(CC(F)Cl)C(F)(F)F + hydrogen chloride (Cl): chlorination of a saturated carbon; -134.0; -129.1; 22.6
NC(CCF)C(F)(F)F + methane (C) ⇌ CC(N)CCF + fluoroform (FC(F)F): exchange of groups with methane; 34.3; 28.1; -4.9
NC(CCF)C(F)(F)F + methane (C) ⇌ CCCF + NCC(F)(F)F: exchange of groups with methane; 16.4; 8.0; -1.4
NC(CCO)CC1CC1 + chlorine (ClCl) ⇌ NC(Cl)(CCO)CC1CC1 + hydrogen chloride (Cl): chlorination of a saturated carbon; -146.1; -141.1; 24.7
NC(CCO)CC1CC1 + hydrogen ([H][H]) ⇌ CC(C)CC(N)CCO: opening of the three-membered ring with hydrogen; -152.6; -117.1; 20.5
NC(CCO)CC1CC1 + methane (C) ⇌ ethylcyclopropane (CCC1CC1) + NCCCO: exchange of groups with methane; 24.8; 15.5; -2.7
NC(CCO)CC1CC1 + chlorine (ClCl) ⇌ NC(CC(O)Cl)CC1CC1 + hydrogen chloride (Cl): chlorination of a saturated carbon; -150.0; -144.9; 25.4
NC(CCO)CC1CC1 ⇌ NC(CC=O)CC1CC1 + hydrogen ([H][H]): loss of hydrogen from the alcohol; 77.2; 39.2; -6.9
NC(CCO)CC1CC1 + methane (C) ⇌ CC(N)CC1CC1 + ethanol (CCO): exchange of groups with methane; 20.6; 10.1; -1.8
NC(CCO)CC1CC1 + hydrogen ([H][H]) ⇌ CCCCC(N)CCO: opening of the three-membered ring with hydrogen; -135.2; -105.9; 18.6
NC(CCO)CC1CC1 ⇌ C=CC(N)CC1CC1 + water (O): loss of water; 46.4; -2.0; 0.3
NC(CCO)Cc1ccccc1 + nitric acid (O[N+](=O)[O-]) ⇌ NC(CCO)Cc1cccc([N+](=O)[O-])c1 + water (O): nitration of the aromatic ring with nitric acid; -129.5; -122.7; 21.5
NC(CCO)Cc1ccccc1 + methane (C) ⇌ CCC(N)Cc1ccccc1 + methanol (CO): exchange of groups with methane; 33.8; 22.5; -3.9
NC(CCO)Cc1ccccc1 + nitric acid (O[N+](=O)[O-]) ⇌ NC(CCO)Cc1ccc([N+](=O)[O-])cc1 + water (O): nitration of the aromatic ring with nitric acid; -122.9; -117.6; 20.6
NC(CCO)Cc1ccccc1 ⇌ C=CC(N)Cc1ccccc1 + water (O): loss of water; 44.3; -5.1; 0.9
NC(CCO)Cc1ccccc1 + chlorine (ClCl) ⇌ NC(CCO)Cc1ccccc1Cl + hydrogen chloride (Cl): chlorination of the aromatic ring; -112.1; -110.0; 19.3
NC(CCO)Cc1ccccc1 + chlorine (ClCl) ⇌ NC(CCO)C(Cl)c1ccccc1 + hydrogen chloride (Cl): chlorination of a saturated carbon; -114.7; -111.9; 19.6
NC(CCO)Cc1ccccc1 ⇌ NC(CC=O)Cc1ccccc1 + hydrogen ([H][H]): loss of hydrogen from the alcohol; 73.0; 35.1; -6.1
NC(CCO)Cc1ccccc1 + chlorine (ClCl) ⇌ NC(CCO)Cc1cccc(Cl)c1 + hydrogen chloride (Cl): chlorination of the aromatic ring; -126.0; -123.0; 21.6
NC(CCc1ccccc1)Cc1ccccc1 + nitric acid (O[N+](=O)[O-]) ⇌ NC(CCc1cccc([N+](=O)[O-])c1)Cc1ccccc1 + water (O): nitration of the aromatic ring with nitric acid; -129.3; -124.0; 21.7
NC(CCc1ccccc1)Cc1ccccc1 + methane (C) ⇌ ethylbenzene (CCc1ccccc1) + NCCCc1ccccc1: exchange of groups with methane; 28.1; 13.1; -2.3
NC(CCc1ccccc1)Cc1ccccc1 + methane (C) ⇌ CC(N)CCc1ccccc1 + toluene (Cc1ccccc1): exchange of groups with methane; 14.6; -1.1; 0.2
NC(CCc1ccccc1)Cc1ccccc1 + chlorine (ClCl) ⇌ NC(CCc1ccccc1)Cc1ccccc1Cl + hydrogen chloride (Cl): chlorination of the aromatic ring; -122.8; -120.8; 21.2
NC(CCc1ccccc1)Cc1ccccc1 + chlorine (ClCl) ⇌ NC(Cc1ccccc1)CC(Cl)c1ccccc1 + hydrogen chloride (Cl): chlorination of a saturated carbon; -128.1; -126.3; 22.1
NC(CCc1ccccc1)Cc1ccccc1 + chlorine (ClCl) ⇌ NC(Cl)(CCc1ccccc1)Cc1ccccc1 + hydrogen chloride (Cl): chlorination of a saturated carbon; -154.3; -148.8; 26.1
NC(CCc1ccccc1)Cc1ccccc1 + nitric acid (O[N+](=O)[O-]) ⇌ NC(CCc1ccccc1)Cc1ccccc1[N+](=O)[O-] + water (O): nitration of the aromatic ring with nitric acid; -116.8; -108.3; 19.0
NC(CCc1ccccc1)Cc1ccccc1 + chlorine (ClCl) ⇌ NC(CCc1ccc(Cl)cc1)Cc1ccccc1 + hydrogen chloride (Cl): chlorination of the aromatic ring; -122.2; -119.1; 20.9
NC(CCl)CC(=O)O ⇌ C=C(N)CC(=O)O + hydrogen chloride (Cl): loss of hydrogen chloride; 40.5; -3.9; 0.7
NC(CCl)CC(=O)O + chlorine (ClCl) ⇌ NC(CCl)C(Cl)C(=O)O + hydrogen chloride (Cl): chlorination of a saturated carbon; -108.4; -103.3; 18.1
NC(CCl)CC(=O)O + chlorine (ClCl) ⇌ NC(CC(=O)O)C(Cl)Cl + hydrogen chloride (Cl): chlorination of a saturated carbon; -114.9; -111.6; 19.6
NC(CCl)CC(=O)O + methylamine (CN) ⇌ CNC(=O)CC(N)CCl + water (O): condensation of the acid with methylamine; -30.8; -27.8; 4.9
NC(CCl)CC(=O)O + methanol (CO) ⇌ COC(=O)CC(N)CCl + water (O): esterification with methanol; -21.1; -15.8; 2.8
NC(CCl)CC(=O)O + water (O) ⇌ NC(CO)CC(=O)O + hydrogen chloride (Cl): exchange of chlorine for hydroxyl; 19.3; 22.6; -4.0
NC(CCl)CC(=O)O + methane (C) ⇌ chloroethane (CCCl) + NCCC(=O)O: exchange of groups with methane; 23.5; 13.5; -2.4
NC(CCl)CC(=O)O ⇌ CC(N)CCl + carbon dioxide (O=C=O): loss of carbon dioxide; -26.7; -71.6; 12.5
NC(CCl)CC1CCC1 ⇌ C=C(N)CC1CCC1 + hydrogen chloride (Cl): loss of hydrogen chloride; 38.6; -6.0; 1.0
NC(CCl)CC1CCC1 + methane (C) ⇌ CC(N)CC1CCC1 + chloromethane (CCl): exchange of groups with methane; 22.2; 16.8; -2.9
NC(CCl)CC1CCC1 + chlorine (ClCl) ⇌ NC(Cl)(CCl)CC1CCC1 + hydrogen chloride (Cl): chlorination of a saturated carbon; -146.2; -140.4; 24.6
NC(CCl)CC1CCC1 + chlorine (ClCl) ⇌ NC(CCl)CC1CCC1Cl + hydrogen chloride (Cl): chlorination of a saturated carbon; -136.1; -131.9; 23.1
NC(CCl)CC1CCC1 + water (O) ⇌ NC(CO)CC1CCC1 + hydrogen chloride (Cl): exchange of chlorine for hydroxyl; 20.4; 23.6; -4.1
NC(CCl)CC1CCC1 + hydrogen ([H][H]) ⇌ CCC(C)CC(N)CCl: opening of the four-membered ring with hydrogen; -142.0; -110.1; 19.3
NC(CCl)CC1CCC1 + hydrogen ([H][H]) ⇌ CCCCCC(N)CCl: opening of the four-membered ring with hydrogen; -137.1; -105.3; 18.5
NC(CCl)CC1CCC1 + methane (C) ⇌ CC(N)CCl + methylcyclobutane (CC1CCC1): exchange of groups with methane; 10.8; 2.9; -0.5
NC(CCl)CCO ⇌ C=CC(N)CCl + water (O): loss of water; 47.3; -1.9; 0.3
NC(CCl)CCO + methane (C) ⇌ chloroethane (CCCl) + NCCCO: exchange of groups with methane; 26.0; 16.6; -2.9
NC(CCl)CCO ⇌ C=C(N)CCO + hydrogen chloride (Cl): loss of hydrogen chloride; 43.8; -2.7; 0.5
NC(CCl)CCO + chlorine (ClCl) ⇌ NC(Cl)(CCl)CCO + hydrogen chloride (Cl): chlorination of a saturated carbon; -136.7; -134.6; 23.6
NC(CCl)CCO + water (O) ⇌ NC(CO)CCO + hydrogen chloride (Cl): exchange of chlorine for hydroxyl; 26.4; 31.6; -5.5
NC(CCl)CCO + chlorine (ClCl) ⇌ NC(CCO)C(Cl)Cl + hydrogen chloride (Cl): chlorination of a saturated carbon; -106.6; -105.0; 18.4
NC(CCl)CCO ⇌ NC(CCl)CC=O + hydrogen ([H][H]): loss of hydrogen from the alcohol; 77.6; 39.8; -7.0
NC(CCl)CCO + methane (C) ⇌ CC(N)CCO + chloromethane (CCl): exchange of groups with methane; 20.8; 15.3; -2.7